A relaxed molecule, calculated positions (Å). Atoms in no particular order

23
C10H8F3NO
C 2.06 -0.73 1.40
C 1.08 -0.07 2.25
C -1.39 -0.97 -1.43
C 0.80 -0.51 -0.54
H 2.36 -0.11 5.12
H 0.16 0.30 1.83
H 1.62 1.41 -1.02
N 1.96 -0.94 0.14
F -3.28 -0.29 -3.33
H 2.97 -1.08 1.88
C 1.28 0.10 3.57
O 2.40 -0.33 4.19
C -0.28 -1.38 -0.70
F -2.34 1.62 -3.72
C -0.34 1.15 -1.86
H 0.54 0.60 4.19
H -2.23 -1.65 -1.55
C -2.63 0.74 -2.76
C 0.77 0.75 -1.13
H -0.24 -2.36 -0.25
F -3.52 1.34 -1.95
H -0.36 2.13 -2.32
C -1.42 0.29 -2.01

SMILES: O/C=C\C=N/c1ccc(C(F)(F)F)cc1